# Geometry, computed (isolated molecules, Å, at the energy minimum)

19
C7H10OSi
C -0.9399 0.0173 -2.5011
H -1.8641 1.2067 0.5362
C -1.3467 0.6011 -0.1969
H 2.4201 0.4167 0.2135
H 0.4962 -1.5475 -2.8147
H 0.9399 -1.8805 -0.4124
H 0.2005 -1.5427 1.9115
C 0.2298 -1.1270 -0.7297
H 1.7851 0.4175 3.5048
H -2.3195 1.5329 -1.8624
Si 1.2954 0.6471 2.1356
H 0.7862 2.0294 2.0062
C -0.4316 -0.3621 0.2348
C -0.1038 -0.5179 1.6925
H -1.1390 0.1611 -3.5531
C -1.6022 0.7868 -1.5506
C -0.0220 -0.9407 -2.0852
O 2.5873 0.3912 1.1566
H -0.9717 -0.2895 2.3144

Structure: O[SiH2]Cc1ccccc1